# Calculated isomers (gas phase, 298.15 K, ±0.3 kcal/mol)

## C13H18ClN3S

isomer                                ΔH relative to the lowest isomer listed (kcal/mol)
ClCN(c1ccncc1)[C@@]12CCS[C@H]1CCCN2   6.9
ClCN(c1ccncc1)[C@@]12CCS[C@@H]1CCCN2  0.0

## C11H15N

isomer                  ΔH relative to the lowest isomer listed (kcal/mol)
C=CC[C@@H](CN)c1ccccc1  7.7
Nc1ccc(CCC2CC2)cc1      8.4
c1ccc(CNCC2CC2)cc1      20.2
C/N=C(\C)Cc1ccc(C)cc1   0.0

## C16H20O

isomer                              ΔH relative to the lowest isomer listed (kcal/mol)
C=CO[C@@H](/C=C\c1ccc(C)cc1)C1CCC1  1.8
C=CO[C@@H](/C=C/c1ccc(C)cc1)C1CCC1  0.0